Computed proton affinities of O=CCOP(=O)(O)O (isolated molecules, 298.15 K, ±0.5 kcal/mol)

ion formed          atom  proton affinity (kcal/mol)
O=CCOP(O)(O)=[OH+]  O     205.9
O=CC[OH+]P(=O)(O)O  O     177.0